**Computed bond dissociation enthalpies (isolated molecules, 298.15 K, ±0.02 eV)**

**CNC(=O)OCC1CC1**

| bond | radicals formed | bond dissociation enthalpy (eV) |
| --- | --- | --- |
| C-O | CNC([O])=O + [CH2]C1CC1 | 3.772 |
| C-H | [CH2]NC(=O)OCC1CC1 + [H] | 4.074 |
| C-N | [CH3] + [NH]C(=O)OCC1CC1 | 4.119 |
| C-H | CNC(=O)O[CH]C1CC1 + [H] | 4.190 |
| C-C | [CH2]OC(=O)NC + [CH]1CC1 | 4.279 |
| C-O | CN[C]=O + [O]CC1CC1 | 4.299 |
| C-N | C[NH] + O=[C]OCC1CC1 | 4.387 |
| C-H | CNC(=O)OC[C]1CC1 + [H] | 4.652 |
| N-H | C[N]C(=O)OCC1CC1 + [H] | 4.652 |
| C-H | CNC(=O)OCC1[CH]C1 + [H] | 4.726 |

**CNC(=O)OCC=O**

| bond | radicals formed | bond dissociation enthalpy (eV) |
| --- | --- | --- |
| C-O | CNC([O])=O + [CH2]C=O | 3.476 |
| C-C | [CH2]OC(=O)NC + [CH]=O | 3.510 |
| C-H | CNC(=O)O[CH]C=O + [H] | 3.785 |
| C-H | CNC(=O)OC[C]=O + [H] | 3.878 |
| C-H | [CH2]NC(=O)OCC=O + [H] | 4.097 |
| C-N | [CH3] + [NH]C(=O)OCC=O | 4.144 |
| C-O | CN[C]=O + [O]CC=O | 4.314 |
| C-N | C[NH] + O=[C]OCC=O | 4.494 |
| N-H | C[N]C(=O)OCC=O + [H] | 4.657 |

**CNC(=O)OCF**

| bond | radicals formed | bond dissociation enthalpy (eV) |
| --- | --- | --- |
| C-H | [CH2]NC(=O)OCF + [H] | 4.100 |
| C-O | CNC([O])=O + [CH2]F | 4.112 |
| C-O | CN[C]=O + [O]CF | 4.117 |
| C-N | [CH3] + [NH]C(=O)OCF | 4.188 |
| C-H | CNC(=O)O[CH]F + [H] | 4.413 |
| C-N | C[NH] + O=[C]OCF | 4.460 |
| N-H | C[N]C(=O)OCF + [H] | 4.707 |
| C-F | [CH2]OC(=O)NC + [F] | 5.021 |

**CNC(=O)OCN**

| bond | radicals formed | bond dissociation enthalpy (eV) |
| --- | --- | --- |
| C-O | CNC([O])=O + [CH2]N | 3.801 |
| C-N | [CH2]OC(=O)NC + [NH2] | 3.941 |
| C-H | [CH2]NC(=O)OCN + [H] | 4.020 |
| C-N | [CH3] + [NH]C(=O)OCN | 4.079 |
| C-H | CNC(=O)O[CH]N + [H] | 4.240 |
| C-O | CN[C]=O + NC[O] | 4.297 |
| C-N | C[NH] + NCO[C]=O | 4.368 |
| N-H | CNC(=O)OC[NH] + [H] | 4.500 |
| N-H | C[N]C(=O)OCN + [H] | 4.616 |

**CNC(=O)OCN(C)C**

| bond | radicals formed | bond dissociation enthalpy (eV) |
| --- | --- | --- |
| C-N | C[N]COC(=O)NC + [CH3] | 3.571 |
| C-N | [CH2]OC(=O)NC + C[N]C | 3.630 |
| C-O | CNC([O])=O + [CH2]N(C)C | 3.713 |
| C-H | [CH2]N(C)COC(=O)NC + [H] | 4.051 |
| C-N | [CH3] + CN(C)COC([NH])=O | 4.100 |
| C-H | [CH2]NC(=O)OCN(C)C + [H] | 4.104 |
| C-H | CNC(=O)O[CH]N(C)C + [H] | 4.198 |
| C-O | CN[C]=O + CN(C)C[O] | 4.308 |
| C-N | C[NH] + CN(C)CO[C]=O | 4.325 |
| N-H | C[N]C(=O)OCN(C)C + [H] | 4.663 |

**CNC(=O)OCOC**

| bond | radicals formed | bond dissociation enthalpy (eV) |
| --- | --- | --- |
| C-O | CNC(=O)OC[O] + [CH3] | 3.535 |
| C-O | [CH2]OC(=O)NC + C[O] | 3.825 |
| C-O | CNC([O])=O + [CH2]OC | 3.863 |
| C-H | [CH2]NC(=O)OCOC + [H] | 4.030 |
| C-N | [CH3] + COCOC([NH])=O | 4.107 |
| C-O | CN[C]=O + COC[O] | 4.142 |
| C-H | CNC(=O)O[CH]OC + [H] | 4.238 |
| C-H | [CH2]OCOC(=O)NC + [H] | 4.247 |
| C-N | C[NH] + COCO[C]=O | 4.332 |
| N-H | C[N]C(=O)OCOC + [H] | 4.633 |

**CNC(=O)OCS**

| bond | radicals formed | bond dissociation enthalpy (eV) |
| --- | --- | --- |
| C-S | [CH2]OC(=O)NC + [SH] | 3.243 |
| C-O | CNC([O])=O + [CH2]S | 3.624 |
| S-H | CNC(=O)OC[S] + [H] | 3.814 |
| C-H | [CH2]NC(=O)OCS + [H] | 4.089 |
| C-N | [CH3] + [NH]C(=O)OCS | 4.157 |
| C-H | CNC(=O)O[CH]S + [H] | 4.204 |
| C-O | CN[C]=O + [O]CS | 4.300 |
| C-N | C[NH] + O=[C]OCS | 4.460 |
| N-H | C[N]C(=O)OCS + [H] | 4.680 |

**CNC(=O)OCSC**

| bond | radicals formed | bond dissociation enthalpy (eV) |
| --- | --- | --- |
| C-S | [CH2]OC(=O)NC + C[S] | 3.089 |
| C-S | CNC(=O)OC[S] + [CH3] | 3.150 |
| C-O | CNC([O])=O + [CH2]SC | 3.480 |
| C-H | [CH2]NC(=O)OCSC + [H] | 4.049 |
| C-H | CNC(=O)O[CH]SC + [H] | 4.072 |
| C-N | [CH3] + CSCOC([NH])=O | 4.093 |
| C-H | [CH2]SCOC(=O)NC + [H] | 4.112 |
| C-O | CN[C]=O + CSC[O] | 4.156 |
| C-N | C[NH] + CSCO[C]=O | 4.371 |
| N-H | C[N]C(=O)OCSC + [H] | 4.636 |